Conformers, computed (isolated molecules, atoms numbered as in the SMILES, hydrogens last, ±0.1 kcal/mol)

CN([C@H]1CCCCN1)[C@H]1CCC[C@@H]2CCCN[C@@H]21

conformer: shape | ΔE (kcal/mol)
- 1: C1-N2-C3-C4 -57°; C1-N2-C9-C10 -43° | 0.00
- 2: C1-N2-C3-C4 41°; C1-N2-C9-C10 -79° | 2.15
- 3: C1-N2-C3-C4 61°; C1-N2-C9-C10 76°; hydrogen bond N8-H···N17 2.30 Å | 3.02
- 4: C1-N2-C3-C4 -75°; C1-N2-C9-C10 168° | 4.01
- 5: C1-N2-C3-C4 -59°; C1-N2-C9-C10 178° | 4.71

CN([C@H]1CCCCN1)[C@@H]1CCC[C@H]2CCCN[C@H]21

- 1: C1-N2-C3-C4 -82°; C1-N2-C9-C10 66°; hydrogen bond N17-H···N8 2.05 Å | 0.00
- 2: C1-N2-C3-C4 -74°; C1-N2-C9-C10 75°; hydrogen bond N8-H···N17 2.10 Å | 1.80
- 3: C1-N2-C3-C4 -77°; C1-N2-C9-C10 -81° | 3.43
- 4: C1-N2-C3-C4 -61°; C1-N2-C9-C10 -166° | 3.76
- 5: C1-N2-C3-C4 75°; C1-N2-C9-C10 78° | 3.81

CP(C)[C@H]1CCN[C@H]1C(=O)c1ncco1

- 1: C1-P2-C4-C5 -41°; N7-C8-C9-O10 13°; C8-C9-C11-N12 5°; hydrogen bond N7-H···O10 2.20 Å | 0.00
- 2: C1-P2-C4-C5 57°; N7-C8-C9-O10 0°; C8-C9-C11-N12 8° | 1.01
- 3: C1-P2-C4-C5 180°; N7-C8-C9-O10 17°; C8-C9-C11-N12 2° | 1.76
- 4: C1-P2-C4-C5 67°; N7-C8-C9-O10 -136°; C8-C9-C11-N12 8° | 1.89
- 5: C1-P2-C4-C5 157°; N7-C8-C9-O10 20°; C8-C9-C11-N12 -168° | 1.90